Effects of one substituent (computed, isolated molecules, 298.15 K, from a machine-learned potential, ±0.6 kcal/mol)

Bond dissociation enthalpy

substituent,molecule,product,bond dissociation enthalpy (kcal/mol)
aminomethyl,NCCC(=O)c1cccc(Cc2ccccc2)c1,NCCC(=O)c1c[c]cc(Cc2ccccc2)c1 + [H],112.5
fluoro,O=C(CF)c1cccc(Cc2ccccc2)c1,O=C(CF)c1c[c]cc(Cc2ccccc2)c1 + [H],112.8
ethynyl,C#CCC(=O)c1cccc(Cc2ccccc2)c1,C#CCC(=O)c1c[c]cc(Cc2ccccc2)c1 + [H],112.6
methoxy,COCC(=O)c1cccc(Cc2ccccc2)c1,COCC(=O)c1c[c]cc(Cc2ccccc2)c1 + [H],112.5
bromo,O=C(CBr)c1cccc(Cc2ccccc2)c1,O=C(CBr)c1c[c]cc(Cc2ccccc2)c1 + [H],112.7
hydroxymethyl,O=C(CCO)c1cccc(Cc2ccccc2)c1,O=C(CCO)c1c[c]cc(Cc2ccccc2)c1 + [H],112.6
H,CC(=O)c1cccc(Cc2ccccc2)c1,CC(=O)c1c[c]cc(Cc2ccccc2)c1 + [H],112.6
methyl,CCC(=O)c1cccc(Cc2ccccc2)c1,CCC(=O)c1c[c]cc(Cc2ccccc2)c1 + [H],112.5
vinyl,C=CCC(=O)c1cccc(Cc2ccccc2)c1,C=CCC(=O)c1c[c]cc(Cc2ccccc2)c1 + [H],111.6
ethyl,CCCC(=O)c1cccc(Cc2ccccc2)c1,CCCC(=O)c1c[c]cc(Cc2ccccc2)c1 + [H],112.5
methylthio,CSCC(=O)c1cccc(Cc2ccccc2)c1,CSCC(=O)c1c[c]cc(Cc2ccccc2)c1 + [H],112.5
chloro,O=C(CCl)c1cccc(Cc2ccccc2)c1,O=C(CCl)c1c[c]cc(Cc2ccccc2)c1 + [H],112.7
amino,NCC(=O)c1cccc(Cc2ccccc2)c1,NCC(=O)c1c[c]cc(Cc2ccccc2)c1 + [H],112.5
cyano,N#CCC(=O)c1cccc(Cc2ccccc2)c1,N#CCC(=O)c1c[c]cc(Cc2ccccc2)c1 + [H],112.7
mercapto,O=C(CS)c1cccc(Cc2ccccc2)c1,O=C(CS)c1c[c]cc(Cc2ccccc2)c1 + [H],112.6
formyl,O=CCC(=O)c1cccc(Cc2ccccc2)c1,O=CCC(=O)c1c[c]cc(Cc2ccccc2)c1 + [H],112.6
hydroxy,O=C(CO)c1cccc(Cc2ccccc2)c1,O=C(CO)c1c[c]cc(Cc2ccccc2)c1 + [H],112.7

Deprotonation enthalpy

substituent,molecule,product,deprotonation enthalpy (kcal/mol)
nitro,O=[N+]([O-])COCO,O=[N+]([O-])[CH-]OCO,346.2
methoxycarbonyl,COC(=O)COCO,COC(=O)[CH-]OCO,360.7
carboxy,O=C(O)COCO,O=C(O)[CH-]OCO,356.9
carbamoyl,NC(=O)COCO,NC(=O)[CH-]OCO,364.0
acetyl,CC(=O)COCO,CC(=O)[CH-]OCO,351.1
formyl,O=CCOCO,O=C[CH-]OCO,347.5
cyano,N#CCOCO,N#C[CH-]OCO,368.2
methylsulfonyl,CS(=O)(=O)COCO,CS(=O)(=O)[CH-]OCO,361.4

Exchange of chlorine for hydroxyl with O

substituent,molecule,product,reaction enthalpy (kcal/mol)
acetoxy,CC(=O)OC(Cl)CCF,CC(=O)OC(O)CCF + Cl,-3.8
H,FCCCCl,OCCCF + Cl,6.1
difluoromethyl,FCCC(Cl)C(F)F,OC(CCF)C(F)F + Cl,2.7
methyl,CC(Cl)CCF,CC(O)CCF + Cl,5.1
isopropyl,CC(C)C(Cl)CCF,CC(C)C(O)CCF + Cl,5.5
chloro,FCCC(Cl)Cl,OC(Cl)CCF + Cl,-1.5